Reaction enthalpies from bond strengths (computed, gas phase, 298.15 K, bond dissociation enthalpies in kJ/mol, ±2 kJ/mol):

NC(=O)c1nc(C=O)co1 + OO (hydrogen peroxide) → NC(=O)O + O=Cc1coc(O)n1: ΔH -310.5 kJ/mol
  broken: C-C in NC(=O)c1nc(C=O)co1 449.0, O-O in OO (hydrogen peroxide) 209.5
  formed: C-O in NC(=O)O 457.1, C-O in O=Cc1coc(O)n1 511.9

NC(=O)c1nc(N)co1 + O (water) → NO (hydroxylamine) + NC(=O)c1ncco1: ΔH 192.9 kJ/mol
  broken: N-C in NC(=O)c1nc(N)co1 462.2, O-H in O (water) 496.4
  formed: N-O in NO (hydroxylamine) 265.9, C-H in NC(=O)c1ncco1 499.8

NC(=O)c1ncco1 + CCl (chloromethane) → CC(=O)c1ncco1 + NCl: ΔH 154.1 kJ/mol
  broken: C-N in NC(=O)c1ncco1 433.9, C-Cl in CCl (chloromethane) 349.7
  formed: C-C in CC(=O)c1ncco1 373.1, N-Cl in NCl 256.4